**Torsional energies, computed (gas phase, the rest relaxed at each angle, atoms numbered as in the SMILES, hydrogens last, ±0.1 kcal/mol)**

**BrC/C=C/[C@@H]1CO1**

C3-C4-C5-C6 angle (degrees): torsional energy (kcal/mol)
- -165: 0.2
- -150: 0.0
- -135: 0.4
- -120: 1.2
- -105: 2.3
- -90: 3.0
- -75: 3.1
- -60: 2.7
- -45: 2.3
- -30: 2.4
- -15: 2.9
- 0: 3.4
- 15: 3.3
- 30: 2.5
- 45: 1.5
- 60: 0.9
- 75: 0.8
- 90: 1.2
- 105: 2.2
- 120: 3.3
- 135: 4.0
- 150: 3.5
- 165: 2.3
- 180: 1.0

**O=C1CC[C@@H]1CF**

C4-C5-C6-F7 angle (degrees): torsional energy (kcal/mol)
- -165: 2.5
- -150: 3.9
- -135: 5.4
- -120: 6.2
- -105: 5.7
- -90: 4.0
- -75: 2.0
- -60: 0.5
- -45: 0.0
- -30: 0.6
- -15: 1.9
- 0: 3.0
- 15: 3.3
- 30: 2.7
- 45: 1.6
- 60: 0.7
- 75: 0.5
- 90: 0.9
- 105: 1.8
- 120: 2.6
- 135: 2.9
- 150: 2.6
- 165: 2.1
- 180: 2.0

**N#CCc1cccnc1**

C2-C3-C4-C5 angle (degrees): torsional energy (kcal/mol)
- -165: 0.8
- -150: 0.8
- -135: 0.9
- -120: 1.0
- -105: 1.0
- -90: 0.9
- -75: 0.7
- -60: 0.4
- -45: 0.2
- -30: 0.1
- -15: 0.0
- 0: 0.0
- 15: 0.0
- 30: 0.1
- 45: 0.2
- 60: 0.4
- 75: 0.7
- 90: 0.9
- 105: 1.0
- 120: 1.0
- 135: 0.9
- 150: 0.8
- 165: 0.8
- 180: 0.7